# Conformers (computed, gas phase, atoms numbered as in the SMILES, hydrogens last, ±0.4 kJ/mol)

## O=C=C(CCO)CC(F)F

{"conformer": "1", "shape": "C2-C3-C4-C5 112°; C3-C4-C5-O6 -63°; C4-C5-O6-H15 70°; C2-C3-C7-C8 -68°; C3-C7-C8-F9 61°", "delta_e_kj_per_mol": 0.00}
{"conformer": "2", "shape": "C2-C3-C4-C5 109°; C3-C4-C5-O6 -62°; C4-C5-O6-H15 53°; C2-C3-C7-C8 102°; C3-C7-C8-F9 -179°", "delta_e_kj_per_mol": 0.20}
{"conformer": "3", "shape": "C2-C3-C4-C5 121°; C3-C4-C5-O6 68°; C4-C5-O6-H15 179°; C2-C3-C7-C8 124°; C3-C7-C8-F9 -178°", "delta_e_kj_per_mol": 2.90}
{"conformer": "4", "shape": "C2-C3-C4-C5 -110°; C3-C4-C5-O6 -62°; C4-C5-O6-H15 -76°; C2-C3-C7-C8 80°; C3-C7-C8-F9 178°", "delta_e_kj_per_mol": 3.15}
{"conformer": "5", "shape": "C2-C3-C4-C5 -66°; C3-C4-C5-O6 61°; C4-C5-O6-H15 75°; C2-C3-C7-C8 106°; C3-C7-C8-F9 63°", "delta_e_kj_per_mol": 4.77}

## C(=N/[C@@H]1CCCCCCN1)/[C@@H]1CCNN1

{"conformer": "1", "shape": "C1-N2-C3-C4 -85°; N2-C1-C11-C12 -141°", "delta_e_kj_per_mol": 0.00}
{"conformer": "2", "shape": "C1-N2-C3-C4 -141°; N2-C1-C11-C12 64°; hydrogen bond N15-H···N10 2.12 Å", "delta_e_kj_per_mol": 10.89}
{"conformer": "3", "shape": "C1-N2-C3-C4 -110°; N2-C1-C11-C12 53°", "delta_e_kj_per_mol": 15.18}
{"conformer": "4", "shape": "C1-N2-C3-C4 -172°; N2-C1-C11-C12 -105°", "delta_e_kj_per_mol": 25.02}
{"conformer": "5", "shape": "C1-N2-C3-C4 73°; N2-C1-C11-C12 -146°", "delta_e_kj_per_mol": 28.13}

## C(=N/[C@@H]1CCCCCCN1)/[C@H]1CCNN1

{"conformer": "1", "shape": "C1-N2-C3-C4 -156°; N2-C1-C11-C12 158°", "delta_e_kj_per_mol": 0.00}
{"conformer": "2", "shape": "C1-N2-C3-C4 -159°; N2-C1-C11-C12 158°", "delta_e_kj_per_mol": 0.23}
{"conformer": "3", "shape": "C1-N2-C3-C4 -151°; N2-C1-C11-C12 88°", "delta_e_kj_per_mol": 4.87}
{"conformer": "4", "shape": "C1-N2-C3-C4 -84°; N2-C1-C11-C12 112°", "delta_e_kj_per_mol": 11.51}
{"conformer": "5", "shape": "C1-N2-C3-C4 -83°; N2-C1-C11-C12 113°", "delta_e_kj_per_mol": 12.57}